Computed enthalpies of isomers (gas phase, 298.15 K):

C14H28N2O4S (±0.9 kcal/mol):

isomer: relative enthalpy (kcal/mol)
CC[C@@]1(S(=O)(=O)C2CCNCC2)[C@@H](OC)[C@@H]1OCN(C)C: 49.9
CO[C@@H]1C[C@@H]2CNC[C@@H](S(N)(=O)=O)[C@@]2(C)O[C@H]1C(C)(C)C: 0.0

C9H15NO (±0.2 kcal/mol):

CC(=O)N/C=C/C=C/C(C)C: 0.0
CC(=O)N/C=C\C=C\C(C)C: 0.5
CC(=O)N/C=C/C=C\C(C)C: 1.1
CC(=O)N/C=C\C=C/C(C)C: 1.6

C8H14O2 (±0.2 kcal/mol):

CC(C)C/C=C/CC(=O)O: 0.0
CC(C)C/C=C\CC(=O)O: 0.9

C13H13NS (±0.7 kcal/mol):

CSc1ccc2ccc(C3CC3)cc2n1: 14.8
Cc1ccccc1Nc1ccccc1S: 0.0
Nc1ccc(/C=C/Cc2cccs2)cc1: 15.3
CSc1cccnc1Cc1ccccc1: 5.1

C8H12O3S (±0.2 kcal/mol):

C=C(/C=C\S(C)(=O)=O)CC(C)=O: 3.8
C=C(/C=C/S(C)(=O)=O)CC(C)=O: 0.0

C16H25NO3S3 (±1 kcal/mol):

O=C(C[C@@H]1CCCS[C@@H]1S(=O)(=O)C1CC1)[C@@]12CCN[C@@H]1CCS2: 11.1
CC[C@@]1(SC)CCCc2cc(SC)c(S(=O)(=O)CCO)nc2C1: 0.0

C5H8N2O4 (±0.2 kcal/mol):

COC/C=N/C(=O)C[N+](=O)[O-]: 0.6
COC/C=N\C(=O)C[N+](=O)[O-]: 0.0

C11H14S (±0.2 kcal/mol):

S[C@@H]1CC[C@@H](c2ccccc2)C1: 0.4
S[C@@H]1CC[C@H](c2ccccc2)C1: 0.0